Horse cut from diamond, C43H62, heated, 1.5 ps at each temperature, computed:

| temperature (K) | bonds left from before heating | pieces | outcome |
| --- | --- | --- | --- |
| 300 | 100% | 1 | holds its shape |
| 700 | 100% | 1 | holds its shape |
| 1100 | 100% | 1 | bends but holds |
| 1600 | 100% | 1 | holds its shape |
| 2200 | 100% | 1 | bends but holds |

Pyramid cut from different solids and heated, 1.5 ps at each temperature:

| cut from | atoms | 300 K | 700 K | 1100 K | 1600 K | 2200 K |
| --- | --- | --- | --- | --- | --- | --- |
| zinc sulfide | Zn10S10 | bends but holds | bends but holds | bends but holds | rearranges | loses its order and draws into a ball |
| calcium oxide | Ca10O10 | loses its shape without heat | loses its shape without heat | loses its shape without heat | loses its shape without heat | loses its shape without heat |
| germanium | Ge9H14 | holds its shape | holds its shape | holds its shape | holds its shape | bends but holds |
| silver | Ag20 | holds its shape | holds its shape | holds its shape | rearranges | loses its order |
| diamond | C13H18 | holds its shape | holds its shape | holds its shape | holds its shape | holds its shape |
| copper | Cu22 | bends but holds | bends but holds | rearranges | rearranges | loses its order and draws into a ball |
| table salt | Na13Cl13 | holds its shape | bends but holds | rearranges | loses its order and sheds a piece | loses its order |
| lithium fluoride | Li13F13 | bends but holds | rearranges | loses its order and draws into a ball | loses its order | loses its order |
| silicon carbide | C4H14Si5 | holds its shape | holds its shape | holds its shape | holds its shape | bends but holds |
| silicon | H22Si16 | holds its shape | holds its shape | holds its shape | holds its shape | holds its shape |
| gold | Au22 | loses its shape without heat | loses its shape without heat | loses its shape without heat | loses its shape without heat | loses its shape without heat |
| magnesium oxide | Mg13O13 | bends but holds | bends but holds | rearranges | rearranges | rearranges |
| potassium bromide | K11Br11 | holds its shape | holds its shape | bends but holds | rearranges | loses its order |

Starfish cut from copper, Cu32:

Root-mean-square spreads of the atoms along three axes (Å): as cut 3.3 × 2.6 × 1.4, relaxed 2.3 × 2.0 × 1.6

Energy released: 13.0 eV, error not measured

As cut (Å):
Cu (-7.19, -0.02, 0.01); Cu (-5.37, -1.80, -0.01); Cu (-3.60, -0.03, 0.03); Cu (-1.80, -5.39, -0.00); Cu (-1.79, -3.59, -1.77); Cu (-1.82, -1.79, 0.01); Cu (-1.78, -0.00, -1.77); Cu (-1.80, 0.02, 1.81); Cu (-1.78, 1.78, 0.03); Cu (-1.79, 5.42, 0.00); Cu (0.01, -3.61, -0.03); Cu (0.00, -1.80, -1.79); Cu (-0.04, -1.79, 1.79); Cu (0.04, 0.00, -3.61); Cu (0.03, 0.02, -0.00); Cu (-0.03, 1.80, -1.81); Cu (0.03, 1.78, 1.81); Cu (-0.01, 3.63, -0.03); Cu (1.78, -3.60, -1.74); Cu (1.80, -3.57, 1.79); Cu (1.78, -1.81, -3.60); Cu (1.77, -1.80, 0.00); Cu (1.77, 0.01, -1.80); Cu (1.81, 0.00, 1.78); Cu (1.81, 1.81, 0.03); Cu (3.61, -3.59, 0.02); Cu (3.61, -1.82, -1.77); Cu (3.60, 0.01, 0.01); Cu (5.41, -5.39, -0.03); Cu (5.36, 1.79, 0.00); Cu (7.18, -7.21, -0.02); Cu (7.18, 3.58, -0.01)

Relaxed (Å):
Cu -3.44 -0.78 -1.30
Cu -3.48 -1.95 0.96
Cu -2.35 0.24 0.54
Cu -1.85 -3.81 1.27
Cu -1.51 -2.09 -0.35
Cu -1.32 -1.54 2.04
Cu -1.18 -0.15 -1.73
Cu -0.96 0.81 2.47
Cu -0.82 2.28 0.30
Cu -2.56 1.75 -1.40
Cu -0.06 -4.05 -0.54
Cu 0.07 -2.15 -2.29
Cu 0.48 -3.20 1.86
Cu 0.17 -0.08 -3.73
Cu 0.08 0.06 0.43
Cu -0.19 1.96 -2.14
Cu 1.19 1.68 1.87
Cu 0.24 4.02 -0.99
Cu 2.09 -3.52 -1.79
Cu 2.14 -4.33 0.50
Cu 2.16 -1.61 -3.42
Cu 1.13 -2.00 -0.11
Cu 1.39 0.00 -1.71
Cu 1.04 -0.82 2.40
Cu 1.60 2.11 -0.48
Cu 2.92 -2.23 1.48
Cu 3.36 -1.36 -1.35
Cu 2.55 0.05 0.58
Cu 4.20 -3.01 -2.83
Cu 3.69 1.01 -1.29
Cu 4.20 -3.31 -0.36
Cu 4.78 -0.92 0.45